**Calculated conformers of COC[C@H](CO)C[Si](C)(C)C (gas phase, atoms numbered as in the SMILES, hydrogens last, from a machine-learned potential, ±0.1 kcal/mol)**

| conformer | shape | energy above the lowest (kcal/mol) |
| --- | --- | --- |
| 1 | C1-O2-C3-C4 -180°; O2-C3-C4-C5 62°; C3-C4-C5-O6 -73°; C4-C5-O6-H20 47°; C3-C4-C7-Si8 -79°; hydrogen bond O6-H···O2 2.00 Å | 0.00 |
| 2 | C1-O2-C3-C4 -177°; O2-C3-C4-C5 70°; C3-C4-C5-O6 61°; C4-C5-O6-H20 -174°; C3-C4-C7-Si8 -57° | 0.34 |
| 3 | C1-O2-C3-C4 -176°; O2-C3-C4-C5 71°; C3-C4-C5-O6 59°; C4-C5-O6-H20 69°; C3-C4-C7-Si8 -58° | 0.56 |
| 4 | C1-O2-C3-C4 178°; O2-C3-C4-C5 -60°; C3-C4-C5-O6 -69°; C4-C5-O6-H20 168°; C3-C4-C7-Si8 -176° | 0.70 |
| 5 | C1-O2-C3-C4 179°; O2-C3-C4-C5 -60°; C3-C4-C5-O6 74°; C4-C5-O6-H20 -47°; C3-C4-C7-Si8 53°; hydrogen bond O6-H···O2 1.98 Å | 0.71 |